Distorted molecules, calculated positions (Å) and forces (eV/Å, ±0.009). Atoms in the order of the SMILES, hydrogens last

## Cc1ccc(CO/C=C/P(C)C)cc1

Energy above the relaxed shape: 0.158 eV

C1: at (1.957, -2.010, 3.328); force (-0.001, 0.004, 0.004)
C2: at (0.802, -1.538, 2.491); force (-0.013, 0.049, 0.015)
C3: at (0.297, -2.326, 1.457); force (0.006, -0.036, -0.012)
C4: at (-0.785, -1.907, 0.694); force (-0.021, 0.020, 0.012)
C5: at (-1.386, -0.676, 0.943); force (-0.003, -0.038, -0.027)
C6: at (-2.575, -0.215, 0.142); force (-0.016, 0.017, -0.009)
O7: at (-2.579, -0.693, -1.196); force (0.011, 0.000, -0.013)
C8: at (-1.671, -0.152, -2.040); force (-0.001, -0.008, 0.014)
C9: at (-0.737, 0.771, -1.775); force (0.028, -0.007, -0.004)
P10: at (0.374, 1.293, -3.095); force (0.046, 0.039, -0.056)
C11: at (1.983, 1.037, -2.241); force (1.721, 0.913, -1.338)
C12: at (0.258, 3.119, -2.907); force (-0.003, -0.029, 0.003)
C13: at (-0.884, 0.120, 1.967); force (0.006, 0.032, 0.012)
C14: at (0.194, -0.308, 2.734); force (0.033, -0.011, 0.021)
H15: at (1.607, -2.618, 4.163); force (0.003, -0.001, -0.004)
H16: at (2.511, -1.169, 3.741); force (-0.003, -0.002, 0.002)
H17: at (2.644, -2.616, 2.741); force (0.002, -0.009, 0.000)
H18: at (0.760, -3.282, 1.245); force (0.001, 0.003, -0.003)
H19: at (-1.158, -2.528, -0.110); force (0.005, 0.003, 0.000)
H20: at (-2.632, 0.877, 0.143); force (-0.002, -0.009, 0.003)
H21: at (-3.497, -0.606, 0.570); force (0.010, 0.005, 0.001)
H22: at (-1.780, -0.573, -3.030); force (-0.005, -0.003, -0.001)
H23: at (-0.605, 1.167, -0.774); force (-0.009, 0.013, 0.022)
H24: at (2.160, -0.030, -2.118); force (0.079, 0.019, -0.056)
H25: at (2.869, 1.492, -2.909); force (-1.934, -0.998, 1.478)
H26: at (2.001, 1.513, -1.259); force (0.072, 0.040, -0.046)
H27: at (0.389, 3.429, -1.869); force (0.005, 0.002, -0.001)
H28: at (1.028, 3.593, -3.516); force (0.004, 0.003, 0.001)
H29: at (-0.714, 3.458, -3.260); force (-0.012, 0.009, 0.000)
H30: at (-1.329, 1.088, 2.161); force (0.001, -0.004, 0.002)
H31: at (0.577, 0.329, 3.522); force (-0.013, -0.015, -0.021)

## CSC(=O)C[Si](C)(C)C

Energy above the relaxed shape: 0.127 eV

C1: at (-3.632, 0.878, -1.145); force (0.093, -0.932, -0.004)
S2: at (-1.968, 0.824, -1.790); force (0.399, 0.164, -0.156)
C3: at (-1.314, -0.528, -0.830); force (-0.378, 0.058, -0.172)
O4: at (-2.017, -1.125, -0.046); force (0.122, -0.091, 0.117)
C5: at (0.130, -0.807, -1.072); force (0.114, 0.361, 0.052)
Si6: at (1.175, -0.154, 0.404); force (0.451, -0.804, -1.000)
C7: at (0.797, 1.611, 0.676); force (-0.456, 1.428, -0.047)
C8: at (0.788, -1.193, 1.877); force (-0.151, 0.209, -0.003)
C9: at (2.969, -0.373, -0.093); force (0.157, -0.335, -0.681)
H10: at (-4.167, 1.639, -1.658); force (-0.326, 0.643, -0.571)
H11: at (-3.635, 1.103, -0.099); force (0.071, -0.013, 0.560)
H12: at (-4.105, -0.087, -1.327); force (-0.013, 0.128, 0.143)
H13: at (0.263, -1.883, -1.139); force (0.035, -0.144, 0.055)
H14: at (0.464, -0.352, -2.015); force (-0.047, -0.038, 0.258)
H15: at (0.972, 2.259, -0.226); force (-0.104, -0.690, 0.768)
H16: at (-0.279, 1.737, 0.950); force (0.809, 0.020, -0.048)
H17: at (1.440, 1.998, 1.494); force (-0.477, -0.100, -0.359)
H18: at (-0.271, -1.135, 2.089); force (-0.295, -0.104, 0.095)
H19: at (1.063, -2.227, 1.746); force (0.013, -0.401, -0.212)
H20: at (1.323, -0.845, 2.742); force (0.253, 0.270, 0.461)
H21: at (3.194, -1.440, -0.329); force (-0.157, 0.746, 0.127)
H22: at (3.640, -0.069, 0.706); force (0.082, 0.023, 0.159)
H23: at (3.229, 0.242, -0.982); force (-0.195, -0.400, 0.458)

## NCCNC(=O)CC1CC1

Energy above the relaxed shape: 9.595 eV

N1: at (0.585, 0.331, 2.914); force (-1.109, -7.562, 1.204)
C2: at (1.512, 1.112, 2.319); force (6.203, -6.873, 0.181)
C3: at (1.916, 0.669, 0.844); force (9.795, -3.596, 9.170)
N4: at (1.004, 0.328, 0.094); force (-12.761, -2.132, -3.903)
C5: at (1.089, 0.266, -1.211); force (-2.696, -1.027, -3.188)
O6: at (2.126, 0.503, -1.734); force (3.004, 0.609, -1.762)
C7: at (-0.143, -0.119, -2.220); force (-1.735, 8.154, 6.977)
C8: at (-1.536, 0.030, -1.542); force (-1.490, 1.391, 4.766)
C9: at (-2.692, -0.918, -1.652); force (-3.983, 1.894, -7.858)
C10: at (-1.979, -1.350, -0.589); force (-10.996, 14.475, 7.255)
H11: at (1.050, -0.690, 3.202); force (-0.975, 2.773, -1.955)
H12: at (0.230, 0.359, 3.837); force (-0.430, 2.228, 0.830)
H13: at (2.432, 1.224, 2.845); force (0.855, 0.234, 0.337)
H14: at (1.239, 1.904, 2.007); force (-4.521, 11.104, -2.247)
H15: at (2.483, -0.432, 1.089); force (-0.276, 1.945, 0.028)
H16: at (2.749, 1.111, 0.377); force (0.648, 1.585, -0.281)
H17: at (0.086, 0.130, 0.578); force (1.131, 0.050, -1.128)
H18: at (-0.239, -0.990, -2.519); force (0.595, -8.136, -3.369)
H19: at (-0.377, 0.643, -2.890); force (1.462, 1.102, -1.991)
H20: at (-1.887, 1.088, -0.967); force (1.489, -2.967, -1.595)
H21: at (-3.829, -0.461, -1.753); force (3.087, -1.394, 0.819)
H22: at (-2.459, -1.483, -2.573); force (-0.895, -0.167, 0.219)
H23: at (-1.372, -1.942, -0.659); force (11.241, -11.731, -0.537)
H24: at (-2.551, -0.905, 0.406); force (2.360, -1.960, -1.973)

## N#Cc1ccc([C@@H]2C=C[C@H](O)C=C2)cc1

Energy above the relaxed shape: 0.558 eV

N1: at (-0.259, 0.335, 5.949); force (-0.107, -0.205, 2.832)
C2: at (-0.183, 0.400, 4.819); force (0.042, 0.323, -4.963)
C3: at (-0.147, 0.531, 3.314); force (0.098, -0.636, 2.989)
C4: at (-0.074, 1.764, 2.766); force (-0.449, 1.834, -0.965)
C5: at (-0.075, 1.902, 1.373); force (0.410, -0.628, -0.802)
C6: at (-0.059, 0.761, 0.569); force (0.130, -0.686, 0.635)
C7: at (0.030, 0.827, -0.933); force (-0.657, 1.000, -0.459)
C8: at (-1.181, 0.231, -1.609); force (-0.187, 0.550, 1.557)
C9: at (-1.124, -0.718, -2.516); force (0.628, -0.452, -1.289)
C10: at (0.190, -1.240, -3.093); force (-1.281, 0.047, 0.132)
O11: at (0.197, -2.658, -3.050); force (0.131, -0.621, 0.610)
C12: at (1.366, -0.655, -2.406); force (1.238, -0.767, -0.491)
C13: at (1.283, 0.253, -1.442); force (2.576, 0.114, 0.701)
C14: at (-0.077, -0.529, 1.190); force (-0.178, 2.031, -2.675)
C15: at (-0.155, -0.596, 2.511); force (-0.085, -2.916, 3.401)
H16: at (-0.121, 2.662, 3.357); force (0.180, 0.007, 0.295)
H17: at (-0.004, 2.865, 0.866); force (-0.148, -0.124, 0.430)
H18: at (0.047, 1.893, -1.210); force (-0.074, -0.025, 0.164)
H19: at (-2.134, 0.565, -1.196); force (0.142, -0.055, -0.286)
H20: at (-2.032, -1.101, -2.961); force (0.018, -0.162, 0.024)
H21: at (0.203, -1.052, -4.166); force (0.120, 0.277, -0.028)
H22: at (0.149, -2.931, -2.119); force (0.041, 0.177, -0.503)
H23: at (2.359, -1.082, -2.708); force (-1.034, 0.576, 0.292)
H24: at (2.273, 0.596, -0.974); force (-1.676, -0.398, -0.574)
H25: at (-0.084, -1.382, 0.553); force (0.050, -0.586, -0.193)
H26: at (-0.204, -1.598, 3.044); force (0.072, 1.323, -0.832)

## CO[C@H](CO)C[C@H]1CO1

Energy above the relaxed shape: 2.670 eV

C1: at (-1.209, -0.872, -1.633); force (1.721, -4.901, -1.364)
O2: at (-0.709, 0.277, -1.284); force (2.122, 5.352, 2.683)
C3: at (-0.555, 0.576, 0.205); force (-2.920, -4.028, -1.520)
C4: at (-1.285, 1.870, 0.370); force (5.113, 2.082, 5.018)
O5: at (-2.533, 1.903, 0.002); force (-3.795, -0.777, -3.763)
C6: at (0.899, 0.404, 0.589); force (-2.832, 6.014, 2.188)
C7: at (1.563, -0.700, 0.172); force (3.632, -7.841, -3.689)
C8: at (2.457, -1.593, 1.012); force (1.230, 2.037, 0.829)
O9: at (1.162, -2.044, 0.826); force (-0.209, 1.020, -0.836)
H10: at (-2.134, -1.087, -1.200); force (-1.865, -0.401, 0.490)
H11: at (-0.500, -1.734, -1.330); force (-1.031, 0.767, -0.367)
H12: at (-1.220, -0.897, -2.730); force (-0.451, -0.100, 0.209)
H13: at (-1.244, -0.232, 0.712); force (1.388, 1.207, -0.738)
H14: at (-1.320, 2.052, 1.633); force (0.366, -0.267, -3.275)
H15: at (-0.603, 2.699, -0.044); force (-1.015, -0.766, 0.368)
H16: at (-2.605, 1.632, -0.977); force (0.307, 0.590, 2.231)
H17: at (1.329, 1.253, 0.078); force (0.691, 0.497, -0.216)
H18: at (0.990, 0.686, 1.666); force (0.043, -0.665, -0.549)
H19: at (1.790, -0.881, -1.006); force (-1.015, 0.642, 2.937)
H20: at (3.322, -2.192, 0.519); force (-1.580, 1.136, 1.037)
H21: at (2.637, -1.059, 2.041); force (0.104, -1.598, -1.671)

## C[C@H]1CC[C@@H](S(C)(=O)=O)C1=O

Energy above the relaxed shape: 5.076 eV

C1: at (1.320, -2.393, -0.161); force (4.796, 2.247, -0.295)
C2: at (1.410, -0.796, -0.468); force (1.868, -4.696, 10.275)
C3: at (1.052, -0.181, -1.600); force (-5.236, -0.666, -6.067)
C4: at (0.496, 1.233, -1.166); force (0.001, -2.897, -3.262)
C5: at (0.153, 1.168, 0.292); force (-3.640, -0.484, -3.364)
S6: at (-1.861, 0.907, 0.035); force (2.016, 3.157, 0.730)
C7: at (-2.286, 0.952, 1.713); force (-0.660, 1.474, 2.953)
O8: at (-2.516, 2.192, -0.548); force (1.994, -4.688, 0.939)
O9: at (-1.867, -0.494, -0.388); force (-1.224, 1.372, -0.585)
C10: at (0.731, -0.178, 0.780); force (-1.265, 2.172, 5.529)
O11: at (0.698, -0.405, 2.083); force (0.510, -0.067, -6.406)
H12: at (2.005, -2.811, -0.948); force (-1.163, -0.387, 0.774)
H13: at (0.321, -2.568, -0.228); force (-2.667, -1.231, -0.494)
H14: at (1.725, -2.664, 0.883); force (-0.670, 0.708, -1.709)
H15: at (2.325, -0.389, -0.049); force (1.514, -0.324, -0.349)
H16: at (0.131, -0.858, -1.941); force (1.319, 1.586, 0.166)
H17: at (1.766, -0.417, -2.427); force (-0.322, 1.382, 0.499)
H18: at (-0.154, 1.553, -2.015); force (-0.239, 0.126, 1.377)
H19: at (1.347, 1.747, -1.284); force (3.005, 2.832, -0.168)
H20: at (0.136, 2.216, 0.494); force (0.504, 0.336, 2.112)
H21: at (-1.740, 0.231, 2.352); force (-0.088, 0.151, -0.880)
H22: at (-2.205, 1.988, 2.288); force (0.116, -1.862, -1.907)
H23: at (-3.339, 0.718, 1.731); force (-0.469, -0.244, 0.131)